**Geometry, calculated (gas phase, Å, at the energy minimum)**

CS(=O)(=O)/C=C/C(=O)CC(F)F, C6H8F2O3S

20
CS(=O)(=O)/C=C/C(=O)CC(F)F C6H8F2O3S
O 0.53 1.87 0.85
O -2.96 -0.22 -2.35
C 1.73 0.99 3.18
C 0.83 0.08 2.39
H 1.36 2.00 3.28
H -1.26 -1.38 -4.29
O -1.60 -2.16 -1.57
C -0.82 0.25 -1.01
F 2.95 1.05 2.58
H -0.06 -0.15 2.99
H -0.38 -1.28 0.36
F 1.92 0.47 4.42
C 0.37 0.70 1.09
C -0.30 -0.22 0.13
S -1.69 -0.83 -2.09
H 0.26 -1.13 -3.38
H 1.34 -0.86 2.20
H -0.77 1.29 -1.28
H -0.71 0.28 -3.93
C -0.74 -0.75 -3.57

Rotational constants (GHz): 2.364, 0.269, 0.263

O=C[C@H]1CCC=C[C@@H]1C1CC1, C10H14O

25
O=C[C@H]1CCC=C[C@@H]1C1CC1 C10H14O
C -0.02 -0.02 -0.46
H -2.73 0.91 -2.47
H 0.30 -0.83 -1.13
H -0.35 -2.17 2.28
C 0.77 1.22 -0.77
C 2.11 1.12 1.33
C -1.99 0.18 -2.16
H -3.42 -0.86 -0.81
H 1.69 1.67 2.17
H 3.19 1.19 1.44
H -1.28 -0.10 -2.92
H -1.96 -1.85 -1.27
H 0.53 1.72 -1.70
C -0.19 -1.91 1.22
H 2.28 -0.93 0.70
H 2.17 2.68 -0.25
C 1.67 -0.34 1.39
C -1.49 0.24 -0.74
C -2.40 -0.87 -1.17
H 1.83 -0.74 2.39
C 1.69 1.76 0.04
O -0.27 -2.76 0.37
C 0.20 -0.47 0.98
H -0.40 0.15 1.65
H -1.93 1.01 -0.12

Rotational constants (GHz): 1.548, 0.985, 0.653

Nc1ccc(NC(=O)NB(O)O)cc1, C7H10BN3O3

24
Nc1ccc(NC(=O)NB(O)O)cc1 C7H10BN3O3
C 0.17 -0.43 1.81
H -3.02 1.34 3.33
H 2.76 -0.45 0.53
H 0.78 2.04 -0.40
H -1.35 -0.40 3.32
H -1.04 -1.93 -4.36
O -0.95 -1.48 -3.51
N 1.88 -0.33 0.06
C 1.80 -0.98 -1.14
H 0.54 -1.41 2.09
C -0.77 2.07 1.08
N 0.57 -0.96 -1.76
H -1.14 3.05 0.79
B 0.32 -1.59 -3.04
H 2.11 -2.21 -3.19
C 0.30 1.51 0.41
C -1.38 1.39 2.13
H -0.17 -0.48 -1.28
C 0.78 0.25 0.76
N -2.42 1.98 2.85
O 2.78 -1.54 -1.61
O 1.29 -2.25 -3.71
H -2.94 2.68 2.34
C -0.89 0.14 2.50

Rotational constants (GHz): 1.394, 0.338, 0.299

c1cc([C@H]2CC[C@H]([C@H]3CO3)C2)ccn1, C12H15NO

29
c1cc([C@H]2CC[C@H]([C@H]3CO3)C2)ccn1 C12H15NO
H -0.50 2.93 0.38
N -1.37 2.35 3.58
C -0.45 0.37 2.57
O -0.17 -0.01 -3.13
H 2.30 -0.55 -1.67
C 0.44 -1.61 -1.31
C -0.63 2.36 1.29
C 1.87 -1.17 -0.89
C -0.50 -0.83 -0.38
H 0.45 1.06 -0.65
C 1.70 -0.34 0.38
C 0.23 -1.33 -2.78
H -1.48 4.01 2.38
H -1.16 0.56 4.58
H 1.64 -0.99 1.26
H 0.32 -2.69 -1.17
C -1.07 -1.09 -3.39
H -0.18 -0.67 2.69
C 0.34 0.33 0.16
H 2.54 -2.02 -0.75
H 1.01 -1.73 -3.43
H -1.97 -1.10 -2.78
C -1.00 1.06 3.63
H 2.50 0.37 0.54
C -1.18 2.97 2.42
H -0.81 -1.46 0.45
C -0.25 1.02 1.35
H -1.41 -0.48 -0.88
H -1.21 -1.32 -4.44

Rotational constants (GHz): 1.615, 0.360, 0.330

c1cc([C@H]2CC[C@@H]([C@H]3CO3)C2)ccn1, C12H15NO

29
c1cc([C@H]2CC[C@@H]([C@H]3CO3)C2)ccn1 C12H15NO
C -0.27 0.87 -0.53
O 1.57 0.65 -3.85
C 2.14 0.41 -0.70
H 2.73 1.20 -0.23
C -2.26 -2.09 2.12
H -0.44 0.97 3.39
H 0.68 1.25 1.37
H 1.15 -1.40 -0.05
H -0.84 1.80 -0.42
C -0.94 0.10 2.99
C 0.95 1.03 -1.47
H 2.81 -0.14 -1.37
C -1.85 -0.60 3.78
C 0.19 1.00 -3.95
C -1.37 -1.46 1.26
C 0.71 0.32 -2.77
H -0.95 0.12 -0.92
H -0.02 2.07 -3.88
H 0.51 -0.75 -2.69
H -0.37 0.46 -4.69
C 0.30 0.39 0.82
H -2.80 -2.97 1.79
C -0.68 -0.33 1.70
H 2.18 -0.70 1.20
H -2.05 -0.27 4.79
H 1.15 2.07 -1.70
N -2.51 -1.68 3.37
H -1.23 -1.86 0.27
C 1.50 -0.46 0.38

Rotational constants (GHz): 1.923, 0.312, 0.293